## Conformers (computed, gas phase, atoms numbered as in the SMILES, hydrogens last, from a machine-learned potential, ±0.1 kcal/mol)

### CC(=O)CCCOC(C)=O

conformer: shape, relative energy (kcal/mol)
1: C1-C2-C4-C5 -161°; C2-C4-C5-C6 66°; C4-C5-C6-O7 68°; C5-C6-O7-C8 -97°; C6-O7-C8-C9 -177°, 0.00
2: C1-C2-C4-C5 151°; C2-C4-C5-C6 -79°; C4-C5-C6-O7 56°; C5-C6-O7-C8 83°; C6-O7-C8-C9 -173°, 0.95
3: C1-C2-C4-C5 173°; C2-C4-C5-C6 -69°; C4-C5-C6-O7 -58°; C5-C6-O7-C8 -82°; C6-O7-C8-C9 180°, 1.11
4: C1-C2-C4-C5 178°; C2-C4-C5-C6 177°; C4-C5-C6-O7 63°; C5-C6-O7-C8 -180°; C6-O7-C8-C9 -180°, 1.56
5: C1-C2-C4-C5 178°; C2-C4-C5-C6 -70°; C4-C5-C6-O7 -176°; C5-C6-O7-C8 82°; C6-O7-C8-C9 -179°, 1.62

### CCN1CCC(NO)(NO)[C@@H](C(=O)[C@@H]2CCN(B(O)O)C2)C1

1: C1-C2-N3-C4 67°; C5-C6-N7-O8 -162°; C6-N7-O8-H33 -87°; C5-C6-N9-O10 -79°; C6-N9-O10-H35 126°; C2 on N3 equatorial; N7 on C6 axial; N9 on C6 equatorial; C12 on C11 equatorial; hydrogen bond O8-H···O13 1.85 Å, 0.00
2: C1-C2-N3-C4 67°; C5-C6-N7-O8 64°; C6-N7-O8-H33 -128°; C5-C6-N9-O10 171°; C6-N9-O10-H35 137°; C2 on N3 equatorial; N7 on C6 axial; N9 on C6 equatorial; C12 on C11 equatorial; hydrogen bond N7-H···O13 2.16 Å; hydrogen bond O10-H···O19 1.91 Å, 1.13
3: C1-C2-N3-C4 68°; C5-C6-N7-O8 -50°; C6-N7-O8-H33 -125°; C5-C6-N9-O10 172°; C6-N9-O10-H35 136°; C2 on N3 equatorial; N7 on C6 axial; N9 on C6 equatorial; C12 on C11 equatorial, 3.66
4: C1-C2-N3-C4 -168°; C5-C6-N7-O8 -21°; C6-N7-O8-H33 -99°; C5-C6-N9-O10 67°; C6-N9-O10-H35 -123°; C2 on N3 axial; N7 on C6 axial; N9 on C6 equatorial; C12 on C11 equatorial, 6.78